Relaxed molecules: computed positions (Å); atoms in the order of the SMILES, hydrogens last

22
C8H11NO2
C -2.311 1.721 -3.236
C -1.150 1.196 -2.828
C -1.017 0.392 -1.624
C 0.147 -0.126 -1.210
C 0.325 -0.928 0.048
C -0.991 -1.536 0.500
O -1.565 -1.218 1.511
N 0.941 -0.132 1.081
C 1.686 -0.744 2.052
C 2.060 0.124 3.224
O 2.036 -1.905 1.960
H -3.222 1.562 -2.675
H -2.374 2.317 -4.133
H -0.248 1.366 -3.405
H -1.923 0.228 -1.050
H 1.049 0.061 -1.783
H 1.001 -1.764 -0.143
H -1.407 -2.300 -0.179
H 0.493 0.738 1.312
H 1.507 -0.222 4.094
H 1.843 1.176 3.058
H 3.120 -0.004 3.427

SMILES: C=C/C=C/[C@H](C=O)NC(C)=O

---

13
C3H6ClNO2
C 1.411 1.149 0.584
O 0.401 1.603 -0.295
C -0.179 0.557 -1.028
C -0.960 -0.395 -0.169
Cl -2.240 0.271 0.769
N -0.647 -1.628 -0.167
O -1.459 -2.404 0.645
H 2.196 0.622 0.035
H 1.009 0.483 1.351
H 1.831 2.030 1.059
H 0.575 -0.031 -1.561
H -0.851 1.024 -1.746
H -1.090 -3.282 0.523

SMILES: COC/C(Cl)=N/O